## Bond lengths and angles of O=C(O)N1[C@@H](C(F)F)C[C@@H]2CCC[C@H]21 (computed, isolated molecules, atoms numbered as in the SMILES, hydrogens last)

bond: length (Å)
O1=C2: 1.213
C2-O3: 1.353
C2-N4: 1.353
N4-C5: 1.474
C5-C6: 1.515
C6-F7: 1.360
C6-F8: 1.361
C5-C9: 1.548
C9-C10: 1.519
C10-C11: 1.517
C11-C12: 1.563
C12-C13: 1.561
C13-C14: 1.514
C14-N4: 1.456
C14-C10: 1.512

angle: value (degrees)
O1-C2-O3: 123.1
O1-C2-N4: 125.0
O3-C2-N4: 111.9
C2-N4-C5: 118.2
C2-N4-C14: 125.2
C5-N4-C14: 109.6
N4-C5-C6: 110.4
N4-C5-C9: 104.9
C6-C5-C9: 113.3
C5-C6-F7: 108.6
C5-C6-F8: 111.1
F7-C6-F8: 106.8
C5-C9-C10: 101.7
C9-C10-C11: 128.3